# Geometry of O=[N+]([O-])c1ccc(/C=C/C=C/C=C/C(F)F)cc1, C13H11F2NO2 (calculated, gas phase, Å, at the energy minimum)

29
C13H11F2NO2
C 1.87 2.47 1.42
O 4.83 0.88 4.67
C 3.35 1.62 3.08
H 3.23 -0.46 3.52
C -0.27 -0.15 -0.16
H -3.14 -3.52 -2.72
H -1.63 0.72 -1.61
C -1.85 -1.37 -1.60
F -4.00 -3.23 -5.25
H 3.30 3.68 2.49
H 0.06 -1.09 0.27
H -1.54 -2.31 -1.17
N 4.42 1.85 4.05
H -4.70 -1.52 -4.50
O 4.84 2.99 4.18
H -3.18 -0.46 -3.05
H 1.49 3.29 0.83
C 1.33 1.19 1.23
C 1.83 0.13 2.00
H -0.07 1.93 -0.24
C -1.30 -0.22 -1.17
F -5.58 -3.14 -3.75
H 1.43 -0.86 1.89
C 0.28 1.02 0.23
C 2.84 0.34 2.93
C 2.88 2.70 2.34
C -3.42 -2.54 -3.10
C -2.86 -1.41 -2.63
C -4.44 -2.52 -4.17

Rotational constants (GHz): 2.256, 0.079, 0.078